Calculated bond dissociation enthalpy by substituent (gas phase, 298.15 K, from a machine-learned potential, ±0.6 kcal/mol):

substituent,molecule,product,bond dissociation enthalpy (kcal/mol)
H,CC=C=COc1ccccc1,C[C]=C=COc1ccccc1 + [H],84.9
amino,NCC=C=COc1ccccc1,NC[C]=C=COc1ccccc1 + [H],86.7
methoxycarbonyl,COC(=O)CC=C=COc1ccccc1,COC(=O)C[C]=C=COc1ccccc1 + [H],87.5
carboxy,O=C(O)CC=C=COc1ccccc1,O=C(O)C[C]=C=COc1ccccc1 + [H],87.6
ethynyl,C#CCC=C=COc1ccccc1,C#CC[C]=C=COc1ccccc1 + [H],87.6
methoxy,COCC=C=COc1ccccc1,COC[C]=C=COc1ccccc1 + [H],87.6